## Bond dissociation enthalpy by substituent, calculated (isolated molecules, 298.15 K, ±0.6 kcal/mol)

{"substituent": "isopropyl", "molecule": "CCc1cccnc1C(C)C", "product": "CCc1[c]ccnc1C(C)C + [H]", "bond_dissociation_enthalpy_kcal_per_mol": 111.3}
{"substituent": "4-aminophenyl", "molecule": "CCc1cccnc1-c1ccc(N)cc1", "product": "CCc1[c]ccnc1-c1ccc(N)cc1 + [H]", "bond_dissociation_enthalpy_kcal_per_mol": 111.4}
{"substituent": "ethyl", "molecule": "CCc1cccnc1CC", "product": "CCc1[c]ccnc1CC + [H]", "bond_dissociation_enthalpy_kcal_per_mol": 111.6}
{"substituent": "cyclopropyl", "molecule": "CCc1cccnc1C1CC1", "product": "CCc1[c]ccnc1C1CC1 + [H]", "bond_dissociation_enthalpy_kcal_per_mol": 111.7}
{"substituent": "H", "molecule": "CCc1cccnc1", "product": "CCc1[c]ccnc1 + [H]", "bond_dissociation_enthalpy_kcal_per_mol": 111.7}
{"substituent": "propynyl", "molecule": "CC#Cc1ncccc1CC", "product": "CC#Cc1ncc[c]c1CC + [H]", "bond_dissociation_enthalpy_kcal_per_mol": 111.9}
{"substituent": "cyanomethyl", "molecule": "CCc1cccnc1CC#N", "product": "CCc1[c]ccnc1CC#N + [H]", "bond_dissociation_enthalpy_kcal_per_mol": 112.2}
{"substituent": "methoxycarbonyl", "molecule": "CCc1cccnc1C(=O)OC", "product": "CCc1[c]ccnc1C(=O)OC + [H]", "bond_dissociation_enthalpy_kcal_per_mol": 112.2}
{"substituent": "methylperoxy", "molecule": "CCc1cccnc1OOC", "product": "CCc1[c]ccnc1OOC + [H]", "bond_dissociation_enthalpy_kcal_per_mol": 112.4}
{"substituent": "phosphono", "molecule": "CCc1cccnc1P(=O)(O)O", "product": "CCc1[c]ccnc1P(=O)(O)O + [H]", "bond_dissociation_enthalpy_kcal_per_mol": 112.4}
{"substituent": "hydroxy", "molecule": "CCc1cccnc1O", "product": "CCc1[c]ccnc1O + [H]", "bond_dissociation_enthalpy_kcal_per_mol": 112.4}
{"substituent": "trifluoromethyl", "molecule": "CCc1cccnc1C(F)(F)F", "product": "CCc1[c]ccnc1C(F)(F)F + [H]", "bond_dissociation_enthalpy_kcal_per_mol": 112.5}
{"substituent": "acetoxy", "molecule": "CCc1cccnc1OC(C)=O", "product": "CCc1[c]ccnc1OC(C)=O + [H]", "bond_dissociation_enthalpy_kcal_per_mol": 112.5}

{"substituent": "dimethylamino", "molecule": "CN(C)Cc1cccc(C(=O)O)c1", "product": "CN(C)Cc1c[c]cc(C(=O)O)c1 + [H]", "bond_dissociation_enthalpy_kcal_per_mol": 112.7}
{"substituent": "amino", "molecule": "NCc1cccc(C(=O)O)c1", "product": "NCc1c[c]cc(C(=O)O)c1 + [H]", "bond_dissociation_enthalpy_kcal_per_mol": 112.7}
{"substituent": "cyclobutyl", "molecule": "O=C(O)c1cccc(CC2CCC2)c1", "product": "O=C(O)c1c[c]cc(CC2CCC2)c1 + [H]", "bond_dissociation_enthalpy_kcal_per_mol": 112.8}
{"substituent": "H", "molecule": "Cc1cccc(C(=O)O)c1", "product": "Cc1c[c]cc(C(=O)O)c1 + [H]", "bond_dissociation_enthalpy_kcal_per_mol": 112.9}
{"substituent": "ethyl", "molecule": "CCCc1cccc(C(=O)O)c1", "product": "CCCc1c[c]cc(C(=O)O)c1 + [H]", "bond_dissociation_enthalpy_kcal_per_mol": 112.9}
{"substituent": "2-oxopropyl", "molecule": "CC(=O)CCc1cccc(C(=O)O)c1", "product": "CC(=O)CCc1c[c]cc(C(=O)O)c1 + [H]", "bond_dissociation_enthalpy_kcal_per_mol": 112.9}
{"substituent": "benzyl", "molecule": "O=C(O)c1cccc(CCc2ccccc2)c1", "product": "O=C(O)c1c[c]cc(CCc2ccccc2)c1 + [H]", "bond_dissociation_enthalpy_kcal_per_mol": 112.9}
{"substituent": "propargyl", "molecule": "C#CCCc1cccc(C(=O)O)c1", "product": "C#CCCc1c[c]cc(C(=O)O)c1 + [H]", "bond_dissociation_enthalpy_kcal_per_mol": 112.9}
{"substituent": "carboxymethyl", "molecule": "O=C(O)CCc1cccc(C(=O)O)c1", "product": "O=C(O)CCc1c[c]cc(C(=O)O)c1 + [H]", "bond_dissociation_enthalpy_kcal_per_mol": 113.0}
{"substituent": "hydroxymethyl", "molecule": "O=C(O)c1cccc(CCO)c1", "product": "O=C(O)c1c[c]cc(CCO)c1 + [H]", "bond_dissociation_enthalpy_kcal_per_mol": 113.0}
{"substituent": "difluoromethyl", "molecule": "O=C(O)c1cccc(CC(F)F)c1", "product": "O=C(O)c1c[c]cc(CC(F)F)c1 + [H]", "bond_dissociation_enthalpy_kcal_per_mol": 113.2}
{"substituent": "methylsulfinyl", "molecule": "CS(=O)Cc1cccc(C(=O)O)c1", "product": "CS(=O)Cc1c[c]cc(C(=O)O)c1 + [H]", "bond_dissociation_enthalpy_kcal_per_mol": 113.3}
{"substituent": "chloro", "molecule": "O=C(O)c1cccc(CCl)c1", "product": "O=C(O)c1c[c]cc(CCl)c1 + [H]", "bond_dissociation_enthalpy_kcal_per_mol": 113.3}
{"substituent": "cyanomethyl", "molecule": "N#CCCc1cccc(C(=O)O)c1", "product": "N#CCCc1c[c]cc(C(=O)O)c1 + [H]", "bond_dissociation_enthalpy_kcal_per_mol": 113.3}

{"substituent": "nitro", "molecule": "O=C(NC[N+](=O)[O-])c1cccc(C2CC2)c1", "product": "O=[C]c1cccc(C2CC2)c1 + [NH]C[N+](=O)[O-]", "bond_dissociation_enthalpy_kcal_per_mol": 95.8}
{"substituent": "cyano", "molecule": "N#CCNC(=O)c1cccc(C2CC2)c1", "product": "N#CC[NH] + O=[C]c1cccc(C2CC2)c1", "bond_dissociation_enthalpy_kcal_per_mol": 95.8}
{"substituent": "dimethylamino", "molecule": "CN(C)CNC(=O)c1cccc(C2CC2)c1", "product": "CN(C)C[NH] + O=[C]c1cccc(C2CC2)c1", "bond_dissociation_enthalpy_kcal_per_mol": 95.9}
{"substituent": "methyl", "molecule": "CCNC(=O)c1cccc(C2CC2)c1", "product": "CC[NH] + O=[C]c1cccc(C2CC2)c1", "bond_dissociation_enthalpy_kcal_per_mol": 96.0}
{"substituent": "tert-butyl", "molecule": "CC(C)(C)CNC(=O)c1cccc(C2CC2)c1", "product": "CC(C)(C)C[NH] + O=[C]c1cccc(C2CC2)c1", "bond_dissociation_enthalpy_kcal_per_mol": 96.0}
{"substituent": "H", "molecule": "CNC(=O)c1cccc(C2CC2)c1", "product": "C[NH] + O=[C]c1cccc(C2CC2)c1", "bond_dissociation_enthalpy_kcal_per_mol": 96.0}
{"substituent": "hydroxymethyl", "molecule": "O=C(NCCO)c1cccc(C2CC2)c1", "product": "O=[C]c1cccc(C2CC2)c1 + [NH]CCO", "bond_dissociation_enthalpy_kcal_per_mol": 96.1}
{"substituent": "amino", "molecule": "NCNC(=O)c1cccc(C2CC2)c1", "product": "[NH]CN + O=[C]c1cccc(C2CC2)c1", "bond_dissociation_enthalpy_kcal_per_mol": 96.1}
{"substituent": "ethyl", "molecule": "CCCNC(=O)c1cccc(C2CC2)c1", "product": "CCC[NH] + O=[C]c1cccc(C2CC2)c1", "bond_dissociation_enthalpy_kcal_per_mol": 96.2}
{"substituent": "mercapto", "molecule": "O=C(NCS)c1cccc(C2CC2)c1", "product": "O=[C]c1cccc(C2CC2)c1 + [NH]CS", "bond_dissociation_enthalpy_kcal_per_mol": 96.2}
{"substituent": "cyclopropyl", "molecule": "O=C(NCC1CC1)c1cccc(C2CC2)c1", "product": "O=[C]c1cccc(C2CC2)c1 + [NH]CC1CC1", "bond_dissociation_enthalpy_kcal_per_mol": 96.2}
{"substituent": "aminomethyl", "molecule": "NCCNC(=O)c1cccc(C2CC2)c1", "product": "[NH]CCN + O=[C]c1cccc(C2CC2)c1", "bond_dissociation_enthalpy_kcal_per_mol": 96.3}
{"substituent": "acetyl", "molecule": "CC(=O)CNC(=O)c1cccc(C2CC2)c1", "product": "CC(=O)C[NH] + O=[C]c1cccc(C2CC2)c1", "bond_dissociation_enthalpy_kcal_per_mol": 96.4}
{"substituent": "hydroxy", "molecule": "O=C(NCO)c1cccc(C2CC2)c1", "product": "O=[C]c1cccc(C2CC2)c1 + [NH]CO", "bond_dissociation_enthalpy_kcal_per_mol": 96.4}
{"substituent": "carboxy", "molecule": "O=C(O)CNC(=O)c1cccc(C2CC2)c1", "product": "[NH]CC(=O)O + O=[C]c1cccc(C2CC2)c1", "bond_dissociation_enthalpy_kcal_per_mol": 96.6}
{"substituent": "methoxy", "molecule": "COCNC(=O)c1cccc(C2CC2)c1", "product": "COC[NH] + O=[C]c1cccc(C2CC2)c1", "bond_dissociation_enthalpy_kcal_per_mol": 96.7}
{"substituent": "trifluoromethyl", "molecule": "O=C(NCC(F)(F)F)c1cccc(C2CC2)c1", "product": "O=[C]c1cccc(C2CC2)c1 + [NH]CC(F)(F)F", "bond_dissociation_enthalpy_kcal_per_mol": 96.8}
{"substituent": "methoxycarbonyl", "molecule": "COC(=O)CNC(=O)c1cccc(C2CC2)c1", "product": "COC(=O)C[NH] + O=[C]c1cccc(C2CC2)c1", "bond_dissociation_enthalpy_kcal_per_mol": 96.9}
{"substituent": "formyl", "molecule": "O=CCNC(=O)c1cccc(C2CC2)c1", "product": "[NH]CC=O + O=[C]c1cccc(C2CC2)c1", "bond_dissociation_enthalpy_kcal_per_mol": 97.4}
{"substituent": "methylsulfonyl", "molecule": "CS(=O)(=O)CNC(=O)c1cccc(C2CC2)c1", "product": "CS(=O)(=O)C[NH] + O=[C]c1cccc(C2CC2)c1", "bond_dissociation_enthalpy_kcal_per_mol": 98.0}